# Deprotonation enthalpies, calculated (gas phase, 298.15 K, from a machine-learned potential, ±0.02 eV)

## CS(=O)(=O)CC(=O)NCC(N)=O

ion formed                     atom  deprotonation enthalpy (eV)
CS(=O)(=O)[CH-]C(=O)NCC(N)=O   C     14.555
CS(=O)(=O)CC(=O)[N-]CC(N)=O    N     14.563
CS(=O)(=O)CC(=O)NCC([NH-])=O   N     14.947
[CH2-]S(=O)(=O)CC(=O)NCC(N)=O  C     15.269
CS(=O)(=O)CC(=O)N[CH-]C(N)=O   C     15.445

## C=CCOP(=O)(O)OC

ion formed          atom  deprotonation enthalpy (eV)
C=CCOP(=O)([O-])OC  O     14.251

## NC(=O)c1c[nH]c(S)n1

ion formed               atom  deprotonation enthalpy (eV)
NC(=O)c1c[nH]c([S-])n1   S     14.123
NC(=O)c1c[n-]c(S)n1      N     14.373
[NH-]C(=O)c1c[nH]c(S)n1  N     15.795

## OCc1cc2ccc(S)cc2o1

ion formed             atom  deprotonation enthalpy (eV)
OCc1cc2ccc([S-])cc2o1  S     14.549
[O-]Cc1cc2ccc(S)cc2o1  O     15.707